**Computed vibrations (gas phase, harmonic)**

**C[Si](C)(C)n1nnc(/C=N/OCCc2cnccn2)n1, C11H17N7OSi**

Harmonic vibrations (cm^-1): 8, 11, 22, 26, 48, 56, 80, 105, 126, 137, 152, 154, 161, 177, 191, 193, 204, 224, 267, 272, 340, 343, 368, 407, 417, 439, 460, 518, 558, 621, 644, 650, 688, 706, 714, 727, 765, 776, 783, 785, 819, 823, 853, 868, 881, 883, 914, 951, 957, 965, 982, 993, 1033, 1042, 1061, 1081, 1096, 1120, 1161, 1183, 1198, 1230, 1240, 1261, 1283, 1296, 1299, 1304, 1306, 1310, 1335, 1378, 1403, 1404, 1438, 1451, 1456, 1458, 1464, 1465, 1476, 1481, 1495, 1513, 1539, 1581, 1627, 1675, 3034, 3036, 3039, 3058, 3066, 3118, 3119, 3120, 3122, 3127, 3129, 3136, 3136, 3157, 3173, 3176, 3194
Zero-point energy: 180.5 kcal/mol
Entropy at 298.15 K (vibrations below 60 cm^-1 counted as 60): 642.5 J/(mol K)
Rotational constants (GHz): 0.654, 0.116, 0.113

**CCOc1cc2cncc(CO[C@]3(Cl)Oc4snnc4[C@H]3Cl)c2o1, C14H11Cl2N3O4S**

Harmonic vibrations (cm^-1): 20, 22, 43, 56, 67, 84, 92, 104, 130, 144, 164, 177, 183, 229, 240, 256, 269, 300, 323, 330, 344, 360, 378, 423, 454, 465, 478, 490, 536, 552, 595, 609, 623, 636, 656, 683, 686, 692, 720, 742, 775, 783, 789, 833, 839, 852, 881, 896, 929, 940, 948, 998, 1003, 1016, 1059, 1083, 1092, 1121, 1144, 1156, 1172, 1191, 1210, 1219, 1244, 1270, 1277, 1280, 1309, 1314, 1322, 1334, 1336, 1366, 1401, 1409, 1441, 1447, 1470, 1493, 1494, 1500, 1510, 1524, 1526, 1624, 1656, 1670, 3034, 3056, 3065, 3084, 3122, 3138, 3146, 3157, 3162, 3178, 3280
Zero-point energy: 152.9 kcal/mol
Entropy at 298.15 K (vibrations below 60 cm^-1 counted as 60): 629.3 J/(mol K)
Rotational constants (GHz): 0.275, 0.194, 0.141

**CCOc1cc2cncc(CO[C@]3(Cl)Oc4snnc4[C@@H]3Cl)c2o1, C14H11Cl2N3O4S**

Harmonic vibrations (cm^-1): 23, 27, 42, 48, 59, 68, 96, 110, 126, 141, 159, 171, 192, 210, 234, 265, 274, 289, 299, 324, 355, 374, 391, 432, 449, 460, 498, 514, 534, 552, 574, 604, 613, 618, 644, 670, 687, 698, 749, 760, 769, 785, 793, 820, 848, 854, 888, 893, 904, 914, 954, 964, 992, 1016, 1034, 1056, 1094, 1111, 1121, 1154, 1190, 1202, 1230, 1244, 1249, 1258, 1280, 1293, 1300, 1308, 1326, 1333, 1337, 1355, 1405, 1417, 1426, 1445, 1476, 1495, 1496, 1501, 1512, 1516, 1536, 1628, 1670, 1674, 3046, 3063, 3090, 3120, 3122, 3124, 3132, 3156, 3165, 3178, 3280
Zero-point energy: 152.8 kcal/mol
Entropy at 298.15 K (vibrations below 60 cm^-1 counted as 60): 633.1 J/(mol K)
Rotational constants (GHz): 0.265, 0.182, 0.135